Bond dissociation enthalpies of O=C(O)CSCCc1ccccc1, computed (gas phase, 298.15 K, ±2 kJ/mol)

bond,radicals formed,bond dissociation enthalpy (kJ/mol)
C-O,O=[C]CSCCc1ccccc1 + [OH] (hydroxyl radical),452.7
C-C,O=[C]O + [CH2]SCCc1ccccc1,354.5
C-S,[CH2]C(=O)O + [S]CCc1ccccc1,291.4
C-S,O=C(O)C[S] + [CH2]Cc1ccccc1,322.4
C-C,[CH2]SCC(=O)O + [CH2]c1ccccc1 (benzyl radical),302.2
C-C,[CH2]CSCC(=O)O + [c]1ccccc1 (phenyl radical),429.1
O-H,[O]C(=O)CSCCc1ccccc1 + [H] (hydrogen atom),444.4
C-H,O=C(O)[CH]SCCc1ccccc1 + [H] (hydrogen atom),356.1
C-H,O=C(O)CS[CH]Cc1ccccc1 + [H] (hydrogen atom),394.3
C-H,O=C(O)CSC[CH]c1ccccc1 + [H] (hydrogen atom),362.9
C-H,O=C(O)CSCCc1[c]cccc1 + [H] (hydrogen atom),472.3
C-H,O=C(O)CSCCc1c[c]ccc1 + [H] (hydrogen atom),471.6
C-H,O=C(O)CSCCc1cc[c]cc1 + [H] (hydrogen atom),472.3